Electron affinities of radicals (computed, isolated molecules, 298.15 K, ±2 kJ/mol)

| radical | anion | electron affinity (kJ/mol) |
| --- | --- | --- |
| COC(=O)[C]1CCC(Cc2ccccc2)CC1 | COC(=O)[C-]1CCC(Cc2ccccc2)CC1 | 146 |
| CC=N[CH]C(N)=O | CC=N[CH-]C(N)=O | 155 |
| CC[CH]C(=O)N(C)CCO | CC[CH-]C(=O)N(C)CCO | 184 |
| CCCC(=O)N(C)CC[O] | CCCC(=O)N(C)CC[O-] | 227 |
| CC=NCC([NH])=O | CC=NCC([NH-])=O | 289 |